Electron affinities of radicals, calculated (isolated molecules, 298.15 K, from a machine-learned potential, ±0.02 eV):

| radical | anion | electron affinity (eV) |
| --- | --- | --- |
| CCC1CCC(C(=O)c2nc[nH]n2)[N]C1 | CCC1CCC(C(=O)c2nc[nH]n2)[N-]C1 | 1.464 |
| CC[CH]C(=O)C=CCCl | CC[CH-]C(=O)C=CCCl | 2.192 |
| COCC#CC[O] | COCC#CC[O-] | 2.209 |
| C[Si](C)(C)CC(=O)[C](O)C(=O)O | C[Si](C)(C)CC(=O)[C-](O)C(=O)O | 2.364 |
| CCCC([O])C(O)c1cccs1 | CCCC([O-])C(O)c1cccs1 | 2.800 |
| CCCC(O)C([O])c1cccs1 | CCCC(O)C([O-])c1cccs1 | 2.950 |
| C[Si](C)(C)[CH]C(=O)C(O)C(=O)O | C[Si](C)(C)[CH-]C(=O)C(O)C(=O)O | 3.045 |
| Cc1ccc(OC(=O)[CH]C(=O)O)cc1 | Cc1ccc(OC(=O)[CH-]C(=O)O)cc1 | 3.323 |
| Cc1ccc(OC(=O)CC([O])=O)cc1 | Cc1ccc(OC(=O)CC(=O)[O-])cc1 | 3.991 |
| CCC1CCC(C(=O)C2=N[N]C=N2)NC1 | CCC1CCC(C(=O)c2nc[n-]n2)NC1 | 4.056 |
| C[Si](C)(C)CC(=O)C(O)C([O])=O | C[Si](C)(C)CC(=O)C(O)C(=O)[O-] | 4.235 |